Computed bond dissociation enthalpies (isolated molecules, 298.15 K, ±2 kJ/mol):

CS(=O)(=O)C1CC(O)CO1

bond	radicals formed	bond dissociation enthalpy (kJ/mol)
C-S	C[S](=O)=O + OC1C[CH]OC1	291.9
C-S	[CH3] + O=[S](=O)C1CC(O)CO1	299.5
C-H	CS(=O)(=O)[C]1CC(O)CO1 + [H]	397.8
C-H	CS(=O)(=O)C1CC(O)[CH]O1 + [H]	398.9
C-O	CS(=O)(=O)C1C[CH]CO1 + [OH]	404.2
C-H	CS(=O)(=O)C1[CH]C(O)CO1 + [H]	414.9
C-H	CS(=O)(=O)C1C[C](O)CO1 + [H]	415.7
C-H	[CH2]S(=O)(=O)C1CC(O)CO1 + [H]	439.0
O-H	CS(=O)(=O)C1CC([O])CO1 + [H]	453.9

CN(C)CC(CCC(N)=O)C(C)(C)C

bond	radicals formed	bond dissociation enthalpy (kJ/mol)
C-N	[CH3] + C[N]CC(CCC(N)=O)C(C)(C)C	326.5
C-C	[CH2]N(C)C + CC(C)(C)[CH]CCC(N)=O	331.1
C-N	C[N]C + [CH2]C(CCC(N)=O)C(C)(C)C	332.9
C-C	CN(C)C[CH]CCC(N)=O + C[C](C)C	339.4
C-C	C[C](C)C(CCC(N)=O)CN(C)C + [CH3]	356.3
C-C	CN(C)C[CH]C(C)(C)C + [CH2]CC(N)=O	366.3
C-C	[CH2]C(CN(C)C)C(C)(C)C + [CH2]C(N)=O	366.8
C-C	[CH2]CC(CN(C)C)C(C)(C)C + N[C]=O	377.3
C-H	CN(C)CC(C[CH]C(N)=O)C(C)(C)C + [H]	390.9
C-H	CN(C)[CH]C(CCC(N)=O)C(C)(C)C + [H]	391.3
C-H	[CH2]N(C)CC(CCC(N)=O)C(C)(C)C + [H]	396.2
C-H	CN(C)CC([CH]CC(N)=O)C(C)(C)C + [H]	398.4
C-H	CN(C)C[C](CCC(N)=O)C(C)(C)C + [H]	400.9
C-N	CN(C)CC(CC[C]=O)C(C)(C)C + [NH2]	425.9
C-H	[CH2]C(C)(C)C(CCC(N)=O)CN(C)C + [H]	426.4
N-H	CN(C)CC(CCC([NH])=O)C(C)(C)C + [H]	468.5

C=CC(C)CC(C=C)C(N)=O

bond	radicals formed	bond dissociation enthalpy (kJ/mol)
C-C	[CH2]C(C)C=C + C=C[CH]C(N)=O	304.5
C-C	C=C[CH]CC(C)C=C + N[C]=O	306.6
C-C	C=C[CH]C + [CH2]C(C=C)C(N)=O	313.8
C-C	C=C[CH]CC(C=C)C(N)=O + [CH3]	316.0
C-H	C=C[C](CC(C)C=C)C(N)=O + [H]	345.7
C-H	C=C[C](C)CC(C=C)C(N)=O + [H]	352.1
C-C	C=CC(C)C[CH]C(N)=O + [CH]=C	396.5
C-N	C=CC(C)CC([C]=O)C=C + [NH2]	415.4
C-C	[CH]=C + C=CC(C[CH]C)C(N)=O	417.4
C-H	C=CC(C)[CH]C(C=C)C(N)=O + [H]	417.8
C-H	[CH2]C(C=C)CC(C=C)C(N)=O + [H]	426.8
C-H	C=[C]C(C)CC(C=C)C(N)=O + [H]	451.3
C-H	C=[C]C(CC(C)C=C)C(N)=O + [H]	452.1
C-H	[CH]=CC(C)CC(C=C)C(N)=O + [H]	464.0
C-H	[CH]=CC(CC(C)C=C)C(N)=O + [H]	466.9
N-H	C=CC(C)CC(C=C)C([NH])=O + [H]	473.1

C#Cc1cccc(Cc2ccccc2)n1

bond	radicals formed	bond dissociation enthalpy (kJ/mol)
C-H	C#Cc1cccc([CH]c2ccccc2)n1 + [H]	352.9
C-C	C#Cc1ccc[c]n1 + [CH2]c1ccccc1	366.6
C-C	C#Cc1cccc([CH2])n1 + [c]1ccccc1	385.9
C-H	C#Cc1c[c]cc(Cc2ccccc2)n1 + [H]	469.5
C-H	C#Cc1cccc(Cc2[c]cccc2)n1 + [H]	470.3
C-H	C#Cc1cccc(Cc2c[c]ccc2)n1 + [H]	470.5
C-H	C#Cc1cccc(Cc2cc[c]cc2)n1 + [H]	472.1
C-H	C#Cc1cc[c]c(Cc2ccccc2)n1 + [H]	474.0
C-H	C#Cc1[c]ccc(Cc2ccccc2)n1 + [H]	477.8
C-H	[C]#Cc1cccc(Cc2ccccc2)n1 + [H]	552.7
C-C	[C]#C + [c]1cccc(Cc2ccccc2)n1	557.4